# Computed conformers (gas phase, atoms numbered as in the SMILES, hydrogens last, from a machine-learned potential, ±0.004 eV)

## O/N=C/N[C@H]1C[C@@H](NO)NCC[C@@H]1Cc1ccc2ncsc2c1

conformer: shape | ΔE (eV)
1: H24-O1-N2-C3 -173°; N2-C3-N4-C5 -13°; C3-N4-C5-C6 -59°; C6-C7-N8-O9 177°; C7-N8-O9-H32 124° | 0.000
2: H24-O1-N2-C3 -177°; N2-C3-N4-C5 -13°; C3-N4-C5-C6 -58°; C6-C7-N8-O9 -164°; C7-N8-O9-H32 -130° | 0.007
3: H24-O1-N2-C3 -179°; N2-C3-N4-C5 16°; C3-N4-C5-C6 132°; C6-C7-N8-O9 179°; C7-N8-O9-H32 -41°; hydrogen bond O9-H···N10 2.09 Å | 0.053
4: H24-O1-N2-C3 -178°; N2-C3-N4-C5 15°; C3-N4-C5-C6 128°; C6-C7-N8-O9 176°; C7-N8-O9-H32 122°; hydrogen bond N10-H···O9 2.19 Å | 0.061

## O/N=C/NC1CCOCC1

1: H11-O1-N2-C3 179°; N2-C3-N4-C5 12°; C3-N4-C5-C6 -166°; N4 on C5 equatorial | 0.000
2: H11-O1-N2-C3 178°; N2-C3-N4-C5 143°; C3-N4-C5-C6 -69°; N4 on C5 equatorial | 0.053
3: H11-O1-N2-C3 180°; N2-C3-N4-C5 12°; C3-N4-C5-C6 -68°; N4 on C5 equatorial | 0.108
4: H11-O1-N2-C3 178°; N2-C3-N4-C5 142°; C3-N4-C5-C6 -57°; N4 on C5 equatorial | 0.114
5: H11-O1-N2-C3 180°; N2-C3-N4-C5 12°; C3-N4-C5-C6 -169° | 0.199

## O/N=C\NC1CCOCC1

1: H11-O1-N2-C3 -179°; N2-C3-N4-C5 158°; C3-N4-C5-C6 160°; N4 on C5 equatorial | 0.000
2: H11-O1-N2-C3 179°; N2-C3-N4-C5 -161°; C3-N4-C5-C6 -64°; N4 on C5 equatorial | 0.056
3: H11-O1-N2-C3 -179°; N2-C3-N4-C5 -31°; C3-N4-C5-C6 -179°; N4 on C5 equatorial | 0.149
4: H11-O1-N2-C3 179°; N2-C3-N4-C5 -157°; C3-N4-C5-C6 -163° | 0.225

## O/N=C/N[C@H]1CSC[C@]1(Cl)Cc1cncnc1

1: H18-O1-N2-C3 -179°; N2-C3-N4-C5 13°; C3-N4-C5-C6 77°; C8-C9-C11-C12 -61°; C9-C11-C12-C13 -84° | 0.000
2: H18-O1-N2-C3 179°; N2-C3-N4-C5 11°; C3-N4-C5-C6 75°; C8-C9-C11-C12 56°; C9-C11-C12-C13 -91° | 0.022
3: H18-O1-N2-C3 -179°; N2-C3-N4-C5 -8°; C3-N4-C5-C6 146°; C8-C9-C11-C12 54°; C9-C11-C12-C13 -92° | 0.034